# Calculated enthalpies of isomers (isolated molecules, 298.15 K, machine-learned potential, ±0.011 eV)

## C13H14F2N2OS

| isomer | relative enthalpy (eV) |
| --- | --- |
| NC[C@H](O)[C@@H](c1cccc(C(F)F)c1)c1ccsn1 | 0.000 |
| NC[C@H](O)[C@H](c1cccc(C(F)F)c1)c1ccsn1 | 0.008 |

## C10H14O3

| isomer | relative enthalpy (eV) |
| --- | --- |
| C=CC[C@H](/C=C\C(=O)OC)OC=C | 0.025 |
| C=CC[C@H](/C=C/C(=O)OC)OC=C | 0.000 |

## C5H10O4S

| isomer | relative enthalpy (eV) |
| --- | --- |
| COC[C@H](C(=O)O)[S@](C)=O | 0.033 |
| COC[C@H](C(=O)O)[S@@](C)=O | 0.000 |

## C10H11FN2O2S

| isomer | relative enthalpy (eV) |
| --- | --- |
| CSc1ccc(/C(=N/O)NC(C)=O)cc1F | 0.000 |
| CSc1ccc(/C(=N\O)NC(C)=O)cc1F | 0.177 |